Conformers, calculated (isolated molecules, atoms numbered as in the SMILES, hydrogens last, from a machine-learned potential, ±0.4 kJ/mol)

C=CC/C=C/C=N\CF

conformer	shape	energy above the lowest (kJ/mol)
1	C1-C2-C3-C4 -118°; C2-C3-C4-C5 10°; C4-C5-C6-N7 -179°; C6-N7-C8-F9 -1°	0.00
2	C1-C2-C3-C4 115°; C2-C3-C4-C5 -9°; C4-C5-C6-N7 180°; C6-N7-C8-F9 -180°	2.46
3	C1-C2-C3-C4 115°; C2-C3-C4-C5 117°; C4-C5-C6-N7 -180°; C6-N7-C8-F9 179°	3.23
4	C1-C2-C3-C4 -11°; C2-C3-C4-C5 117°; C4-C5-C6-N7 179°; C6-N7-C8-F9 179°	3.72
5	C1-C2-C3-C4 120°; C2-C3-C4-C5 -120°; C4-C5-C6-N7 -179°; C6-N7-C8-F9 179°	4.79

C=CC/C=C\C=N/CF

conformer	shape	energy above the lowest (kJ/mol)
1	C1-C2-C3-C4 -116°; C2-C3-C4-C5 -107°; C4-C5-C6-N7 178°; C6-N7-C8-F9 1°	0.00
2	C1-C2-C3-C4 -115°; C2-C3-C4-C5 -113°; C4-C5-C6-N7 180°; C6-N7-C8-F9 -179°	1.25
3	C1-C2-C3-C4 -13°; C2-C3-C4-C5 105°; C4-C5-C6-N7 176°; C6-N7-C8-F9 -179°	1.40
4	C1-C2-C3-C4 121°; C2-C3-C4-C5 -118°; C4-C5-C6-N7 178°; C6-N7-C8-F9 -178°	2.72

C=CC/C=C/C=N/OC(F)(F)F

conformer	shape	energy above the lowest (kJ/mol)
1	C1-C2-C3-C4 115°; C2-C3-C4-C5 117°; C4-C5-C6-N7 180°; C6-N7-O8-C9 -180°; N7-O8-C9-F10 -61°	0.00
2	C1-C2-C3-C4 -116°; C2-C3-C4-C5 8°; C4-C5-C6-N7 -180°; C6-N7-O8-C9 179°; N7-O8-C9-F10 61°	0.25
3	C1-C2-C3-C4 -10°; C2-C3-C4-C5 117°; C4-C5-C6-N7 180°; C6-N7-O8-C9 180°; N7-O8-C9-F10 179°	0.77
4	C1-C2-C3-C4 -120°; C2-C3-C4-C5 120°; C4-C5-C6-N7 180°; C6-N7-O8-C9 -180°; N7-O8-C9-F10 180°	1.82
5	C1-C2-C3-C4 116°; C2-C3-C4-C5 -11°; C4-C5-C6-N7 19°; C6-N7-O8-C9 -179°; N7-O8-C9-F10 -180°	12.86

C=CC/C=C/C=N\OC(F)(F)F

conformer	shape	energy above the lowest (kJ/mol)
1	C1-C2-C3-C4 115°; C2-C3-C4-C5 117°; C4-C5-C6-N7 180°; C6-N7-O8-C9 180°; N7-O8-C9-F10 180°	0.00
2	C1-C2-C3-C4 116°; C2-C3-C4-C5 -9°; C4-C5-C6-N7 -179°; C6-N7-O8-C9 -180°; N7-O8-C9-F10 -180°	0.00
3	C1-C2-C3-C4 11°; C2-C3-C4-C5 -118°; C4-C5-C6-N7 -180°; C6-N7-O8-C9 -180°; N7-O8-C9-F10 180°	0.79
4	C1-C2-C3-C4 -119°; C2-C3-C4-C5 121°; C4-C5-C6-N7 -180°; C6-N7-O8-C9 -178°; N7-O8-C9-F10 -180°	1.70

C=CC/C=C\C=N/OC(F)(F)F

conformer	shape	energy above the lowest (kJ/mol)
1	C1-C2-C3-C4 -13°; C2-C3-C4-C5 104°; C4-C5-C6-N7 177°; C6-N7-O8-C9 -180°; N7-O8-C9-F10 -61°	0.00
2	C1-C2-C3-C4 115°; C2-C3-C4-C5 112°; C4-C5-C6-N7 -178°; C6-N7-O8-C9 180°; N7-O8-C9-F10 -61°	0.23
3	C1-C2-C3-C4 116°; C2-C3-C4-C5 117°; C4-C5-C6-N7 179°; C6-N7-O8-C9 -178°; N7-O8-C9-F10 61°	0.24
4	C1-C2-C3-C4 121°; C2-C3-C4-C5 -119°; C4-C5-C6-N7 178°; C6-N7-O8-C9 -179°; N7-O8-C9-F10 61°	1.55
5	C1-C2-C3-C4 -120°; C2-C3-C4-C5 111°; C4-C5-C6-N7 180°; C6-N7-O8-C9 179°; N7-O8-C9-F10 -62°	1.70

C=CC/C=C\C=N\OC(F)(F)F

conformer	shape	energy above the lowest (kJ/mol)
1	C1-C2-C3-C4 -12°; C2-C3-C4-C5 103°; C4-C5-C6-N7 179°; C6-N7-O8-C9 179°; N7-O8-C9-F10 61°	0.00
2	C1-C2-C3-C4 115°; C2-C3-C4-C5 113°; C4-C5-C6-N7 -179°; C6-N7-O8-C9 180°; N7-O8-C9-F10 61°	0.26
3	C1-C2-C3-C4 122°; C2-C3-C4-C5 -118°; C4-C5-C6-N7 -179°; C6-N7-O8-C9 -179°; N7-O8-C9-F10 180°	1.58
4	C1-C2-C3-C4 -123°; C2-C3-C4-C5 91°; C4-C5-C6-N7 -178°; C6-N7-O8-C9 -177°; N7-O8-C9-F10 -61°	2.43